Conformers (computed, isolated molecules, atoms numbered as in the SMILES, hydrogens last, ±0.4 kJ/mol)

CCO[C@@]1(C(=O)Nc2cc3ncsc3nn2)CCCCCN[C@@H]1C:

conformer	shape	ΔE (kJ/mol)
1	C1-C2-O3-C4 166°; C2-O3-C4-C5 -74°; O3-C4-C5-O6 10°; C4-C5-N7-C8 177°; C5-N7-C8-C9 10°; hydrogen bond N7-H···N22 2.05 Å	0.00
2	C1-C2-O3-C4 168°; C2-O3-C4-C5 -77°; O3-C4-C5-O6 163°; C4-C5-N7-C8 -176°; C5-N7-C8-C9 -2°	8.65
3	C1-C2-O3-C4 72°; C2-O3-C4-C5 -92°; O3-C4-C5-O6 168°; C4-C5-N7-C8 -176°; C5-N7-C8-C9 1°	9.00
4	C1-C2-O3-C4 -174°; C2-O3-C4-C5 -175°; O3-C4-C5-O6 169°; C4-C5-N7-C8 -177°; C5-N7-C8-C9 4°; hydrogen bond N22-H···O6 2.15 Å	9.20

CCO[C@@]1(C(=O)Nc2cc3ncsc3nn2)CCCCCN[C@H]1C:

conformer	shape	ΔE (kJ/mol)
1	C1-C2-O3-C4 165°; C2-O3-C4-C5 -76°; O3-C4-C5-O6 167°; C4-C5-N7-C8 -177°; C5-N7-C8-C9 -3°	0.00
2	C1-C2-O3-C4 -160°; C2-O3-C4-C5 74°; O3-C4-C5-O6 -164°; C4-C5-N7-C8 178°; C5-N7-C8-C9 -3°	4.65
3	C1-C2-O3-C4 -160°; C2-O3-C4-C5 63°; O3-C4-C5-O6 -141°; C4-C5-N7-C8 -179°; C5-N7-C8-C9 -7°; hydrogen bond N22-H···O6 2.18 Å	5.39
4	C1-C2-O3-C4 -108°; C2-O3-C4-C5 -67°; O3-C4-C5-O6 165°; C4-C5-N7-C8 -175°; C5-N7-C8-C9 -3°	9.58
5	C1-C2-O3-C4 164°; C2-O3-C4-C5 47°; O3-C4-C5-O6 42°; C4-C5-N7-C8 -173°; C5-N7-C8-C9 -4°; hydrogen bond N7-H···N22 1.80 Å	9.84

CP(C)[C@@H]1CCC[C@@H](/C=C/N2CCCCC2)C1:

conformer	shape	ΔE (kJ/mol)
1	C1-P2-C4-C5 85°; C7-C8-C9-C10 -129°; C9-C10-N11-C12 -7°; P2 on C4 equatorial; C9 on C8 axial	0.00
2	C1-P2-C4-C5 81°; C7-C8-C9-C10 -6°; C9-C10-N11-C12 142°; P2 on C4 equatorial; C9 on C8 axial	2.98
3	C1-P2-C4-C5 84°; C7-C8-C9-C10 141°; C9-C10-N11-C12 11°; P2 on C4 equatorial; C9 on C8 axial	4.87
4	C1-P2-C4-C5 -55°; C7-C8-C9-C10 170°; C9-C10-N11-C12 -6°; P2 on C4 equatorial; C9 on C8 axial	6.12
5	C1-P2-C4-C5 -55°; C7-C8-C9-C10 172°; C9-C10-N11-C12 -147°; P2 on C4 equatorial; C9 on C8 axial	11.63

CP(C)[C@@H]1CCC[C@H](/C=C/N2CCCCC2)C1:

conformer	shape	ΔE (kJ/mol)
1	C1-P2-C4-C5 -170°; C7-C8-C9-C10 111°; C9-C10-N11-C12 -10°; P2 on C4 equatorial; C9 on C8 equatorial	0.00
2	C1-P2-C4-C5 -168°; C7-C8-C9-C10 124°; C9-C10-N11-C12 154°; P2 on C4 equatorial; C9 on C8 equatorial	3.18
3	C1-P2-C4-C5 79°; C7-C8-C9-C10 125°; C9-C10-N11-C12 155°; P2 on C4 equatorial; C9 on C8 equatorial	7.06
4	C1-P2-C4-C5 -53°; C7-C8-C9-C10 124°; C9-C10-N11-C12 11°; P2 on C4 equatorial; C9 on C8 equatorial	7.76

CN(C)/C=C/C=N/c1ccc(N)cc1:

conformer	shape	ΔE (kJ/mol)
1	C1-N2-C4-C5 8°; C4-C5-C6-N7 180°; C6-N7-C8-C9 -39°; C10-C11-N12-H26 29°	0.00
2	C1-N2-C4-C5 156°; C4-C5-C6-N7 -9°; C6-N7-C8-C9 144°; C10-C11-N12-H26 28°	6.81
3	C1-N2-C4-C5 159°; C4-C5-C6-N7 4°; C6-N7-C8-C9 42°; C10-C11-N12-H26 27°	7.46

CN(C)/C=C\C=N/c1ccc(N)cc1:

conformer	shape	ΔE (kJ/mol)
1	C1-N2-C4-C5 2°; C4-C5-C6-N7 175°; C6-N7-C8-C9 126°; C10-C11-N12-H26 28°	0.00
2	C1-N2-C4-C5 158°; C4-C5-C6-N7 175°; C6-N7-C8-C9 127°; C10-C11-N12-H26 -155°	0.59